Interaction energies of CC(C)Br and CCO, Br···H (computed, isolated molecules, molecules kept rigid in the shapes that they have in contact, zero with the same shapes far apart, ±0.1 kcal/mol)

distance (Å)	interaction energy (kcal/mol)
2.25	-2.3
2.45	-4.3
2.65	-4.8
2.85	-4.5
3.05	-4.0
3.35	-3.1
3.65	-2.3
4.15	-1.4
4.65	-0.9
5.65	-0.4
6.65	-0.2
8.65	-0.1